# Calculated electron affinities of radicals (isolated molecules, 298.15 K, from a machine-learned potential, ±2 kJ/mol)

radical	anion	electron affinity (kJ/mol)
[CH2]C(=O)C1CC(F)CCC1=O	[CH2-]C(=O)C1CC(F)CCC1=O	236.6
CC(=O)[C]1CC(F)CCC1=O	CC(=O)[C-]1CC(F)CCC1=O	274.0
CC(=O)C1CC(F)C[CH]C1=O	CC(=O)C1CC(F)C[CH-]C1=O	221.6
[CH2]C(=O)C1CC(N(C)C)CCC1=O	[CH2-]C(=O)C1CC(N(C)C)CCC1=O	219.7
CC(=O)[C]1CC(N(C)C)CCC1=O	CC(=O)[C-]1CC(N(C)C)CCC1=O	253.8
CC(=O)C1CC(N(C)C)C[CH]C1=O	CC(=O)C1CC(N(C)C)C[CH-]C1=O	201.7